Relaxed molecules, calculated positions (Å). Atoms in the order of the SMILES, hydrogens last

Positions:
C1 0.768 2.390 0.791
S2 -0.184 1.253 -0.162
O3 0.457 1.094 -1.438
O4 -1.559 1.657 -0.106
C5 -0.024 -0.276 0.733
C6 -0.789 -1.393 0.034
C7 -0.131 -1.928 -1.216
F8 -0.935 -2.890 -1.749
Br9 1.591 -2.745 -0.813
H10 1.799 2.052 0.830
H11 0.701 3.339 0.263
H12 0.335 2.481 1.783
H13 -0.440 -0.095 1.723
H14 1.038 -0.505 0.818
H15 -1.782 -1.039 -0.251
H16 -0.919 -2.223 0.728
H17 0.074 -1.174 -1.967

Bonds of each atom but hydrogen, with their lengths:
C1: S2 1.763, H10 1.086, H11 1.088, H12 1.086
S2: C1 1.763, O3 1.437, O4 1.434, C5 1.779
O3: S2 1.437
O4: S2 1.434
C5: S2 1.779, C6 1.524, H13 1.089, H14 1.090
C6: C5 1.524, C7 1.511, H15 1.092, H16 1.090
C7: C6 1.511, F8 1.362, Br9 1.948, H17 1.084
F8: C7 1.362
Br9: C7 1.948

Double bonds: S2=O3, S2=O4

SMILES: CS(=O)(=O)CC[C@H](F)Br


Positions:
C1 -0.877 -1.147 -2.278
C2 -1.085 -1.790 -0.914
C3 -1.116 -0.767 0.210
C4 0.230 -0.181 0.551
O5 1.259 -0.577 0.042
C6 0.235 0.903 1.612
C7 1.103 2.122 1.325
N8 2.349 1.852 0.869
O9 0.694 3.243 1.555
H10 0.069 -0.611 -2.315
H11 -1.678 -0.440 -2.498
H12 -0.867 -1.897 -3.067
H13 -2.025 -2.343 -0.908
H14 -0.288 -2.507 -0.717
H15 -1.506 -1.199 1.138
H16 -1.788 0.063 -0.028
H17 -0.770 1.266 1.812
H18 0.612 0.441 2.528
H19 2.539 0.935 0.499
H20 2.909 2.635 0.586

Bonds of each atom but hydrogen, with their lengths:
C1: C2 1.522, H10 1.088, H11 1.091, H12 1.089
C2: C1 1.522, C3 1.520, H13 1.091, H14 1.090
C3: C2 1.520, C4 1.507, H15 1.095, H16 1.094
C4: C3 1.507, O5 1.214, C6 1.517
O5: C4 1.214
C6: C4 1.517, C7 1.524, H17 1.087, H18 1.093
C7: C6 1.524, N8 1.354, O9 1.215
N8: C7 1.354, H19 1.007, H20 1.003
O9: C7 1.215

Double bonds: C4=O5, C7=O9

SMILES: CCCC(=O)CC(N)=O